A distorted molecule: computed positions (Å) and forces (kJ/mol/Å, ±0.9); atoms in the order of the SMILES, hydrogens last

FC(F)(F)c1cccc(CC2CC2)c1:

Energy above the relaxed shape: 789.8 kJ/mol

atom x y z Fx Fy Fz
F1 -2.439 2.497 0.798 350.1 136.7 178.4
C2 -1.170 2.929 1.329 173.4 220.7 109.1
F3 -0.793 4.166 0.768 -175.8 -151.9 19.4
F4 -1.181 3.205 2.679 -172.2 -33.4 -131.5
C5 0.073 2.060 1.127 -1853.6 -131.1 -1293.1
C6 1.025 1.933 1.775 1398.2 47.7 1080.1
C7 2.065 1.030 1.434 139.3 149.4 487.3
C8 1.929 0.110 0.513 170.7 -172.2 -169.8
C9 0.807 0.160 -0.287 -580.5 107.8 -78.9
C10 0.462 -0.865 -1.324 274.7 3.9 -430.9
C11 0.096 -2.294 -0.844 -873.4 614.0 -698.5
C12 -0.922 -3.047 -1.770 226.2 120.8 -359.0
C13 -1.513 -2.236 -0.758 193.0 -717.1 576.4
C14 -0.352 1.133 0.008 1824.6 -343.6 1004.7
H15 1.118 2.629 2.680 34.1 -119.3 -116.6
H16 2.907 0.885 2.181 -92.2 65.4 -110.2
H17 2.849 -0.544 0.433 -162.3 22.3 -58.1
H18 1.528 -1.021 -1.963 -238.1 46.9 123.6
H19 -0.274 -0.357 -2.194 160.1 -164.0 243.3
H20 0.740 -2.636 -0.264 463.9 -361.0 523.7
H21 -1.074 -2.703 -2.862 70.2 -26.7 169.6
H22 -0.786 -4.091 -1.787 -51.2 -108.8 59.9
H23 -1.932 -3.008 0.090 68.9 232.3 -167.4
H24 -2.124 -1.492 -0.956 -201.8 366.2 -78.0
H25 -1.020 1.266 -0.519 -1146.2 194.9 -883.8